## Bond lengths and angles (calculated, isolated molecules, atoms numbered as in the SMILES, hydrogens last)

### CC(C)(C)C1=CC(=O)C=CC1=O

{"bond": "C1-C2", "length_angstrom": 1.527}
{"bond": "C2-C3", "length_angstrom": 1.535}
{"bond": "C2-C4", "length_angstrom": 1.535}
{"bond": "C2-C5", "length_angstrom": 1.519}
{"bond": "C5=C6", "length_angstrom": 1.347}
{"bond": "C6-C7", "length_angstrom": 1.475}
{"bond": "C7=O8", "length_angstrom": 1.220}
{"bond": "C7-C9", "length_angstrom": 1.474}
{"bond": "C9=C10", "length_angstrom": 1.337}
{"bond": "C10-C11", "length_angstrom": 1.481}
{"bond": "C11=O12", "length_angstrom": 1.220}
{"bond": "C11-C5", "length_angstrom": 1.498}

{"angle": "C1-C2-C3", "value_degrees": 108.1}
{"angle": "C1-C2-C4", "value_degrees": 108.1}
{"angle": "C1-C2-C5", "value_degrees": 111.1}
{"angle": "C3-C2-C4", "value_degrees": 110.0}
{"angle": "C3-C2-C5", "value_degrees": 109.8}
{"angle": "C4-C2-C5", "value_degrees": 109.8}
{"angle": "C2-C5-C6", "value_degrees": 123.3}
{"angle": "C2-C5-C11", "value_degrees": 119.2}
{"angle": "C6-C5-C11", "value_degrees": 117.5}
{"angle": "C5-C6-C7", "value_degrees": 123.8}
{"angle": "C6-C7-O8", "value_degrees": 120.9}
{"angle": "C6-C7-C9", "value_degrees": 117.9}
{"angle": "O8-C7-C9", "value_degrees": 121.2}
{"angle": "C7-C9-C10", "value_degrees": 119.9}

### CN(C)c1nnsc1NO

{"bond": "C1-N2", "length_angstrom": 1.458}
{"bond": "N2-C3", "length_angstrom": 1.462}
{"bond": "N2-C4", "length_angstrom": 1.403}
{"bond": "C4:N5", "length_angstrom": 1.360}
{"bond": "N5:N6", "length_angstrom": 1.289}
{"bond": "N6:S7", "length_angstrom": 1.693}
{"bond": "S7:C8", "length_angstrom": 1.688}
{"bond": "C8-N9", "length_angstrom": 1.391}
{"bond": "N9-O10", "length_angstrom": 1.425}
{"bond": "C8:C4", "length_angstrom": 1.378}

{"angle": "C1-N2-C3", "value_degrees": 111.5}
{"angle": "C1-N2-C4", "value_degrees": 113.5}
{"angle": "C3-N2-C4", "value_degrees": 112.6}
{"angle": "N2-C4-N5", "value_degrees": 123.8}
{"angle": "N2-C4-C8", "value_degrees": 122.7}
{"angle": "N5-C4-C8", "value_degrees": 113.5}
{"angle": "C4-N5-N6", "value_degrees": 114.4}
{"angle": "N5-N6-S7", "value_degrees": 111.4}
{"angle": "N6-S7-C8", "value_degrees": 92.5}
{"angle": "S7-C8-N9", "value_degrees": 127.2}
{"angle": "S7-C8-C4", "value_degrees": 108.2}
{"angle": "N9-C8-C4", "value_degrees": 124.5}
{"angle": "C8-N9-O10", "value_degrees": 110.3}

### c1csc(CSSCc2ccncc2)c1

{"bond": "C1:C2", "length_angstrom": 1.366}
{"bond": "C2:S3", "length_angstrom": 1.713}
{"bond": "S3:C4", "length_angstrom": 1.722}
{"bond": "C4-C5", "length_angstrom": 1.485}
{"bond": "C5-S6", "length_angstrom": 1.835}
{"bond": "S6-S7", "length_angstrom": 2.026}
{"bond": "S7-C8", "length_angstrom": 1.833}
{"bond": "C8-C9", "length_angstrom": 1.497}
{"bond": "C9:C10", "length_angstrom": 1.391}
{"bond": "C10:C11", "length_angstrom": 1.389}
{"bond": "C11:N12", "length_angstrom": 1.335}
{"bond": "N12:C13", "length_angstrom": 1.336}
{"bond": "C13:C14", "length_angstrom": 1.389}
{"bond": "C4:C15", "length_angstrom": 1.369}
{"bond": "C15:C1", "length_angstrom": 1.423}
{"bond": "C14:C9", "length_angstrom": 1.392}

{"angle": "C2-C1-C15", "value_degrees": 112.3}
{"angle": "C1-C2-S3", "value_degrees": 111.7}
{"angle": "C2-S3-C4", "value_degrees": 92.2}
{"angle": "S3-C4-C5", "value_degrees": 121.8}
{"angle": "S3-C4-C15", "value_degrees": 110.9}
{"angle": "C5-C4-C15", "value_degrees": 127.1}
{"angle": "C4-C5-S6", "value_degrees": 113.7}
{"angle": "C5-S6-S7", "value_degrees": 102.6}
{"angle": "S6-S7-C8", "value_degrees": 103.1}
{"angle": "S7-C8-C9", "value_degrees": 107.1}
{"angle": "C8-C9-C10", "value_degrees": 121.0}
{"angle": "C8-C9-C14", "value_degrees": 121.4}
{"angle": "C10-C9-C14", "value_degrees": 117.5}
{"angle": "C9-C10-C11", "value_degrees": 119.1}

### C=C(C)CO/C=C\[SiH3]

{"bond": "C1=C2", "length_angstrom": 1.334}
{"bond": "C2-C3", "length_angstrom": 1.497}
{"bond": "C2-C4", "length_angstrom": 1.501}
{"bond": "C4-O5", "length_angstrom": 1.429}
{"bond": "O5-C6", "length_angstrom": 1.358}
{"bond": "C6=C7", "length_angstrom": 1.336}
{"bond": "C7-Si8", "length_angstrom": 1.852}

{"angle": "C1-C2-C3", "value_degrees": 123.5}
{"angle": "C1-C2-C4", "value_degrees": 120.5}
{"angle": "C3-C2-C4", "value_degrees": 116.1}
{"angle": "C2-C4-O5", "value_degrees": 111.9}
{"angle": "C4-O5-C6", "value_degrees": 114.6}
{"angle": "O5-C6-C7", "value_degrees": 120.6}
{"angle": "C6-C7-Si8", "value_degrees": 121.6}

### O=C(O)CC/C(O)=C/c1ccco1

{"bond": "O1=C2", "length_angstrom": 1.203}
{"bond": "C2-O3", "length_angstrom": 1.349}
{"bond": "C2-C4", "length_angstrom": 1.504}
{"bond": "C4-C5", "length_angstrom": 1.525}
{"bond": "C5-C6", "length_angstrom": 1.494}
{"bond": "C6-O7", "length_angstrom": 1.359}
{"bond": "C6=C8", "length_angstrom": 1.345}
{"bond": "C8-C9", "length_angstrom": 1.441}
{"bond": "C9:C10", "length_angstrom": 1.362}
{"bond": "C10:C11", "length_angstrom": 1.430}
{"bond": "C11:C12", "length_angstrom": 1.352}
{"bond": "C12:O13", "length_angstrom": 1.367}
{"bond": "O13:C9", "length_angstrom": 1.374}

{"angle": "O1-C2-O3", "value_degrees": 122.5}
{"angle": "O1-C2-C4", "value_degrees": 125.9}
{"angle": "O3-C2-C4", "value_degrees": 111.6}
{"angle": "C2-C4-C5", "value_degrees": 112.1}
{"angle": "C4-C5-C6", "value_degrees": 111.7}
{"angle": "C5-C6-O7", "value_degrees": 111.3}
{"angle": "C5-C6-C8", "value_degrees": 123.7}
{"angle": "O7-C6-C8", "value_degrees": 125.0}
{"angle": "C6-C8-C9", "value_degrees": 126.3}
{"angle": "C8-C9-C10", "value_degrees": 132.5}
{"angle": "C8-C9-O13", "value_degrees": 118.2}
{"angle": "C10-C9-O13", "value_degrees": 109.3}
{"angle": "C9-C10-C11", "value_degrees": 106.8}
{"angle": "C10-C11-C12", "value_degrees": 106.5}

### O=C(O)CC/C(O)=C\c1ccco1

{"bond": "O1=C2", "length_angstrom": 1.210}
{"bond": "C2-O3", "length_angstrom": 1.340}
{"bond": "C2-C4", "length_angstrom": 1.501}
{"bond": "C4-C5", "length_angstrom": 1.527}
{"bond": "C5-C6", "length_angstrom": 1.502}
{"bond": "C6-O7", "length_angstrom": 1.361}
{"bond": "C6=C8", "length_angstrom": 1.344}
{"bond": "C8-C9", "length_angstrom": 1.442}
{"bond": "C9:C10", "length_angstrom": 1.364}
{"bond": "C10:C11", "length_angstrom": 1.429}
{"bond": "C11:C12", "length_angstrom": 1.353}
{"bond": "C12:O13", "length_angstrom": 1.364}
{"bond": "O13:C9", "length_angstrom": 1.369}

{"angle": "O1-C2-O3", "value_degrees": 121.9}
{"angle": "O1-C2-C4", "value_degrees": 125.9}
{"angle": "O3-C2-C4", "value_degrees": 112.2}
{"angle": "C2-C4-C5", "value_degrees": 113.4}
{"angle": "C4-C5-C6", "value_degrees": 114.0}
{"angle": "C5-C6-O7", "value_degrees": 116.4}
{"angle": "C5-C6-C8", "value_degrees": 126.0}
{"angle": "O7-C6-C8", "value_degrees": 117.6}
{"angle": "C6-C8-C9", "value_degrees": 128.4}
{"angle": "C8-C9-C10", "value_degrees": 130.2}
{"angle": "C8-C9-O13", "value_degrees": 120.4}
{"angle": "C10-C9-O13", "value_degrees": 109.4}
{"angle": "C9-C10-C11", "value_degrees": 106.8}
{"angle": "C10-C11-C12", "value_degrees": 106.1}